Isomers, calculated (isolated molecules, 298.15 K)

C12H15N4O3PS (±4 kJ/mol):

isomer	ΔH relative to the lowest isomer listed (kJ/mol)
COc1[nH]ccc1N(C=O)C(=O)Nc1cc(P(C)C)ns1	0.0
CC(=O)c1ccnn1[P@@](C)CNS(=O)(=O)c1ccccn1	57.4

C14H12N4O3S2 (±4 kJ/mol):

isomer	ΔH relative to the lowest isomer listed (kJ/mol)
COC(=O)n1ccc(OCc2sncc2Sc2ccccn2)n1	0.0
NS(=O)(=O)c1cc(Sc2ccc(CO)cc2)c2ncnnc2c1	39.5

C13H11NO3 (±1.1 kJ/mol):

isomer	ΔH relative to the lowest isomer listed (kJ/mol)
C#CC[C@@H]1C(=O)NC(=O)[C@H]1Oc1ccccc1	0.0
C#CC[C@@H]1C(=O)NC(=O)[C@@H]1Oc1ccccc1	4.4

C7H8N2O3S (±1 kJ/mol):

isomer	ΔH relative to the lowest isomer listed (kJ/mol)
CS(=O)(=O)/C(=N/O)c1ccncc1	0.0
CS(=O)(=O)/C(=N\O)c1ccncc1	8.2

C10H13F3N6O (±1.3 kJ/mol):

isomer	ΔH relative to the lowest isomer listed (kJ/mol)
CC(=O)N/C(=N\c1nncn1C(F)(F)F)[C@@H]1CCNC1	0.0
CC(=O)N/C(=N/c1nncn1C(F)(F)F)[C@@H]1CCNC1	12.3

C7H14N3P (±2 kJ/mol):

isomer	ΔH relative to the lowest isomer listed (kJ/mol)
CN(C)c1cnc(P(C)C)[nH]1	0.0
CN(C)c1cc(P(C)C)[nH]n1	36.3
CN(C)c1cc(P(C)C)n[nH]1	51.3
CN(CP(C)C)c1cn[nH]c1	72.8